## Boat cut from silicon carbide, C7H22Si7, heated, 1.5 ps at each temperature, computed

| temperature (K) | bonds left from before heating | pieces | outcome |
| --- | --- | --- | --- |
| 300 | 100% | 1 | holds its shape |
| 700 | 100% | 1 | holds its shape |
| 1100 | 100% | 1 | holds its shape |
| 1600 | 100% | 1 | holds its shape |
| 2200 | 100% | 1 | holds its shape |

Relaxed (Å):
C (-3.29, -1.03, -1.03); Si (-2.28, -2.08, 0.14); Si (-2.25, -0.01, -2.20); C (-1.01, -1.03, 1.03); C (-1.01, 0.96, -1.20); Si (0.11, -0.11, -0.16); C (1.17, -1.28, -1.19); C (1.54, 0.89, 0.59); Si (2.26, -2.33, -0.08); Si (2.19, 0.02, -2.06); Si (2.23, -0.08, 2.06); C (3.30, -1.27, 1.08); C (2.70, 0.99, -0.52); Si (4.22, 0.06, 0.13); H (-3.98, -1.67, -1.59); H (-3.91, -0.35, -0.44); H (-1.57, -3.13, -0.64); H (-3.16, -2.76, 1.12); H (-1.53, -0.92, -3.13); H (-3.10, 0.88, -3.02); H (-1.53, -0.31, 1.66); H (-0.44, -1.68, 1.69); H (-1.57, 1.61, -0.52); H (-0.43, 1.62, -1.86); H (0.60, -1.93, -1.86); H (1.21, 1.88, 0.88); H (3.16, -3.16, -0.91); H (1.42, -3.25, 0.72); H (3.36, -0.52, -2.79); H (1.40, 0.80, -3.03); H (3.06, 0.77, 2.94); H (1.20, -0.72, 2.90); H (3.94, -1.91, 1.69); H (2.93, 2.03, -0.74); H (5.07, 0.87, 1.03); H (5.08, -0.46, -0.96)


## Snake cut from potassium bromide, K12Br12, heated, 1.5 ps at each temperature

temperature (K): 300, 700, 1100, 1600, 2200
bonds left from before heating: 100%, 94%, 92%, 92%, 64%
pieces: 1, 1, 1, 1, 1
outcome: bends but holds, bends but holds, bends but holds, bends but holds, loses its order